Computed vibrations of OC[C@@H](CCO[C@H](F)c1nnsn1)c1ncco1, C9H11FN4O3S (gas phase, harmonic)

Harmonic vibrations (cm^-1): 10, 29, 42, 56, 79, 88, 120, 133, 153, 177, 203, 214, 283, 307, 325, 364, 380, 422, 495, 538, 555, 568, 621, 624, 647, 655, 742, 756, 770, 776, 861, 872, 875, 896, 919, 929, 952, 982, 996, 1017, 1051, 1068, 1095, 1103, 1115, 1133, 1143, 1168, 1204, 1206, 1220, 1251, 1266, 1277, 1286, 1313, 1358, 1374, 1390, 1410, 1423, 1433, 1445, 1456, 1478, 1506, 1519, 1526, 1567, 1613, 3025, 3038, 3047, 3054, 3065, 3089, 3099, 3103, 3273, 3305, 3775
Zero-point energy: 566.4 kJ/mol
Entropy at 298.15 K (vibrations below 60 cm^-1 counted as 60): 547.1 J/(mol K)
Rotational constants (GHz): 0.650, 0.289, 0.240